Enthalpies of isomers of C14H18O2, computed (isolated molecules, 298.15 K, ±0.3 kcal/mol)

isomer: enthalpy above the lowest of these (kcal/mol)
C=C(COC)CO/C=C\c1ccc(C)cc1: 0.0
C=C(COC)CO/C=C/c1ccc(C)cc1: 1.3